Calculated conformers (gas phase, atoms numbered as in the SMILES, hydrogens last, from a machine-learned potential, ±0.1 kcal/mol)

CN(Cc1cnccc1C(F)(F)F)[C@H]1C[C@H]2CCCO[C@@H]2C1:

conformer: shape | ΔE (kcal/mol)
1: C1-N2-C3-C4 69°; N2-C3-C4-C5 52°; C8-C9-C10-F11 1°; C1-N2-C14-C15 175°; C15 on C16 equatorial; C22 on C21 equatorial | 0.00
2: C1-N2-C3-C4 73°; N2-C3-C4-C5 32°; C8-C9-C10-F11 127°; C1-N2-C14-C15 -69°; C15 on C16 equatorial; C22 on C21 equatorial | 0.74
3: C1-N2-C3-C4 151°; N2-C3-C4-C5 -33°; C8-C9-C10-F11 -126°; C1-N2-C14-C15 176°; C15 on C16 equatorial; C22 on C21 equatorial | 0.79
4: C1-N2-C3-C4 71°; N2-C3-C4-C5 -119°; C8-C9-C10-F11 -147°; C1-N2-C14-C15 -69°; C15 on C16 equatorial; C22 on C21 equatorial | 1.02
5: C1-N2-C3-C4 63°; N2-C3-C4-C5 -117°; C8-C9-C10-F11 -142°; C1-N2-C14-C15 64°; C15 on C16 equatorial; C22 on C21 equatorial | 1.64

CN(Cc1cnccc1C(F)(F)F)[C@H]1C[C@@H]2CCCO[C@@H]2C1:

1: C1-N2-C3-C4 -77°; N2-C3-C4-C5 -42°; C8-C9-C10-F11 -2°; C1-N2-C14-C15 170°; C15 on C16 axial; C22 on C21 equatorial | 0.00
2: C1-N2-C3-C4 -164°; N2-C3-C4-C5 37°; C8-C9-C10-F11 125°; C1-N2-C14-C15 -50°; C15 on C16 axial; C22 on C21 equatorial | 0.03
3: C1-N2-C3-C4 71°; N2-C3-C4-C5 32°; C8-C9-C10-F11 6°; C1-N2-C14-C15 -62°; C15 on C16 axial; C22 on C21 equatorial | 0.30
4: C1-N2-C3-C4 165°; N2-C3-C4-C5 121°; C8-C9-C10-F11 -92°; C1-N2-C14-C15 -72°; C15 on C16 axial; C22 on C21 equatorial | 0.79
5: C1-N2-C3-C4 70°; N2-C3-C4-C5 -120°; C8-C9-C10-F11 -27°; C1-N2-C14-C15 -69°; C15 on C16 axial; C22 on C21 equatorial | 0.79

C=C(NC(=O)N[C@H]1NCCCO1)N(/C=C/F)c1nnsc1C#N:

1: C1-C2-N3-C4 -3°; C2-N3-C4-O5 -14°; N3-C4-N6-C7 -36°; C4-N6-C7-N8 76°; C1-C2-N13-C14 98°; N6 on C7 equatorial; hydrogen bond N3-H···N8 2.01 Å | 0.00
2: C1-C2-N3-C4 -16°; C2-N3-C4-O5 1°; N3-C4-N6-C7 -28°; C4-N6-C7-N8 74°; C1-C2-N13-C14 106°; N6 on C7 equatorial; hydrogen bond N3-H···N8 2.03 Å | 0.44
3: C1-C2-N3-C4 -26°; C2-N3-C4-O5 21°; N3-C4-N6-C7 37°; C4-N6-C7-N8 164°; C1-C2-N13-C14 -28°; N6 on C7 axial; hydrogen bond N3-H···O12 1.91 Å | 0.76
4: C1-C2-N3-C4 6°; C2-N3-C4-O5 16°; N3-C4-N6-C7 30°; C4-N6-C7-N8 162°; C1-C2-N13-C14 -96°; hydrogen bond N3-H···O12 2.09 Å | 3.55
5: C1-C2-N3-C4 7°; C2-N3-C4-O5 -1°; N3-C4-N6-C7 -30°; C4-N6-C7-N8 -59°; C1-C2-N13-C14 -112°; N6 on C7 equatorial; hydrogen bond N3-H···O12 1.91 Å | 3.86